Isomers, computed (isolated molecules, 298.15 K)

C8H19N5O2 (±0.2 kcal/mol):

{"isomer": "CO[C@@]12NC[C@@H](NN)[C@@H]1C[C@H](NN)CO2", "relative_enthalpy_kcal_per_mol": 0.0}
{"isomer": "CO[C@@]12NC[C@@H](NN)[C@@H]1C[C@@H](NN)CO2", "relative_enthalpy_kcal_per_mol": 0.4}
{"isomer": "CO[C@@]12NC[C@H](NN)[C@@H]1C[C@H](NN)CO2", "relative_enthalpy_kcal_per_mol": 3.5}
{"isomer": "CO[C@@]12NC[C@@H](NN)[C@H]1C[C@H](NN)CO2", "relative_enthalpy_kcal_per_mol": 3.8}

C14H11N3O (±0.8 kcal/mol):

{"isomer": "O=C(Nc1nccc2ccccc12)c1cc[nH]c1", "relative_enthalpy_kcal_per_mol": 0.0}
{"isomer": "O[C@@H](c1ccccc1)c1ncnc2cccnc12", "relative_enthalpy_kcal_per_mol": 13.3}
{"isomer": "Oc1ccncc1Cc1cnc2ccncc2c1", "relative_enthalpy_kcal_per_mol": 14.0}
{"isomer": "Nc1ccccc1/C=N/c1ccc2ocnc2c1", "relative_enthalpy_kcal_per_mol": 15.7}
{"isomer": "O=C(Cc1cccnc1)c1cnc2cc[nH]c2c1", "relative_enthalpy_kcal_per_mol": 16.6}
{"isomer": "Cc1nc(/N=C/c2ccc3ccccc3n2)co1", "relative_enthalpy_kcal_per_mol": 19.4}

C14H15BrN2OS (±0.3 kcal/mol):

{"isomer": "O[C@@H]1c2scnc2CC[C@@H]1NCc1cccc(Br)c1", "relative_enthalpy_kcal_per_mol": 0.0}
{"isomer": "O[C@@H]1c2scnc2CC[C@H]1NCc1cccc(Br)c1", "relative_enthalpy_kcal_per_mol": 0.7}

C5H8N2O (±0.4 kcal/mol):

{"isomer": "Cn1cnc(CO)c1", "relative_enthalpy_kcal_per_mol": 0.0}
{"isomer": "CCOc1cc[nH]n1", "relative_enthalpy_kcal_per_mol": 11.4}
{"isomer": "C[C@@H]1CN[C@H](C#N)O1", "relative_enthalpy_kcal_per_mol": 11.7}